Computed positions (Å), relaxed molecules. Atoms in the order of the SMILES, hydrogens last

13
C4H5BrN2O
N 1.378 -1.229 -2.009
C 0.494 -0.316 -1.525
O -0.103 0.465 -2.239
C 0.318 -0.351 -0.046
C -0.524 0.500 0.552
C -0.706 0.478 1.993
N -1.447 1.191 2.757
Br -2.494 2.507 1.893
H 1.542 -1.255 -2.998
H 1.865 -1.866 -1.412
H 0.880 -1.075 0.535
H -1.074 1.212 -0.049
H -0.129 -0.260 2.549

Bonds of each atom but hydrogen, with their lengths:
N1: C2 1.360, H9 1.003, H10 1.000
C2: N1 1.360, O3 1.215, C4 1.490
O3: C2 1.215
C4: C2 1.490, C5 1.338, H11 1.085
C5: C4 1.338, C6 1.453, H12 1.082
C6: C5 1.453, N7 1.281, H13 1.089
N7: C6 1.281, Br8 1.891
Br8: N7 1.891

Double bonds: C2=O3, C4=C5, C6=N7

SMILES: NC(=O)/C=C/C=N\Br


24
C11H10FNS
C 3.700 -0.535 -2.478
S 2.741 0.992 -2.658
C 1.197 0.477 -2.046
C 0.097 -0.053 -2.686
C -0.900 -0.272 -1.707
C -0.392 0.131 -0.487
C -0.995 0.122 0.843
C -0.211 0.089 2.000
C -0.794 0.078 3.262
C -2.173 0.088 3.354
F -2.744 0.073 4.569
C -2.984 0.114 2.233
C -2.387 0.137 0.980
N 0.885 0.573 -0.709
H 4.705 -0.314 -2.831
H 3.743 -0.843 -1.437
H 3.266 -1.323 -3.086
H 0.038 -0.263 -3.740
H -1.873 -0.705 -1.866
H 0.866 0.043 1.924
H -0.197 0.049 4.160
H -4.057 0.127 2.348
H -3.006 0.183 0.096
H 1.473 1.032 -0.037

Bonds of each atom but hydrogen, with their lengths:
C1: S2 1.812, H15 1.088, H16 1.086, H17 1.086
S2: C1 1.812, C3 1.739
C3: S2 1.739, C4 1.379, N14 1.376
C4: C3 1.379, C5 1.414, H18 1.076
C5: C4 1.414, C6 1.382, H19 1.077
C6: C5 1.382, C7 1.460, N14 1.369
C7: C6 1.460, C8 1.398, C13 1.399
C8: C7 1.398, C9 1.390, H20 1.081
C9: C8 1.390, C10 1.382, H21 1.079
C10: C9 1.382, F11 1.343, C12 1.384
F11: C10 1.343
C12: C10 1.384, C13 1.388, H22 1.079
C13: C7 1.399, C12 1.388, H23 1.080
N14: C3 1.376, C6 1.369, H24 1.004

Aromatic bonds: C3:C4, C3:N14, C4:C5, C5:C6, C6:N14, C7:C8, C7:C13, C8:C9, C9:C10, C10:C12, C12:C13

SMILES: CSc1ccc(-c2ccc(F)cc2)[nH]1


27
C9H15O2P
C -2.342 0.500 -1.247
C -2.219 -0.070 -0.049
C -1.986 0.730 1.203
O -1.105 0.084 2.116
C 0.206 0.039 1.787
C 0.810 0.532 0.698
P 2.592 0.313 0.518
C 2.635 -0.444 -1.158
C 3.071 2.024 0.046
C -2.353 -1.535 0.143
C -1.328 -2.452 -0.365
O -2.588 -2.314 -1.024
H -2.212 1.568 -1.370
H -2.585 -0.095 -2.114
H -2.917 0.829 1.760
H -1.618 1.728 0.959
H 0.767 -0.472 2.558
H 0.245 1.028 -0.083
H 2.030 0.117 -1.874
H 2.262 -1.466 -1.104
H 3.663 -0.478 -1.515
H 2.976 2.679 0.911
H 4.113 2.030 -0.272
H 2.452 2.410 -0.765
H -2.916 -1.851 1.015
H -1.168 -3.403 0.125
H -0.487 -2.028 -0.899

Bonds of each atom but hydrogen, with their lengths:
C1: C2 1.332, H13 1.083, H14 1.079
C2: C1 1.332, C3 1.504, C10 1.484
C3: C2 1.504, O4 1.424, H15 1.089, H16 1.091
O4: C3 1.424, C5 1.352
C5: O4 1.352, C6 1.339, H17 1.082
C6: C5 1.339, P7 1.804, H18 1.084
P7: C6 1.804, C8 1.840, C9 1.838
C8: P7 1.840, H19 1.092, H20 1.089, H21 1.089
C9: P7 1.838, H22 1.089, H23 1.089, H24 1.091
C10: C2 1.484, C11 1.466, O12 1.423, H25 1.085
C11: C10 1.466, O12 1.429, H26 1.082, H27 1.083
O12: C10 1.423, C11 1.429

Double bonds: C1=C2, C5=C6

SMILES: C=C(CO/C=C/P(C)C)[C@@H]1CO1


29
C9H17ClOSi
C -2.914 -1.445 3.523
C -1.831 -1.906 2.904
C -1.367 -1.405 1.581
Cl -1.196 -2.860 0.466
O -2.241 -0.496 1.050
C -1.682 0.290 -0.008
C -0.744 1.325 0.531
C 0.491 1.578 0.079
Si 1.446 0.754 -1.313
C 0.459 0.721 -2.901
C 2.975 1.792 -1.576
C 1.941 -0.977 -0.819
H -3.203 -1.837 4.488
H -3.528 -0.677 3.076
H -1.216 -2.680 3.342
H -0.348 -1.016 1.626
H -1.202 -0.368 -0.735
H -2.540 0.760 -0.484
H -1.154 1.899 1.359
H 1.013 2.386 0.589
H -0.438 0.107 -2.826
H 0.153 1.727 -3.189
H 1.071 0.313 -3.708
H 2.714 2.813 -1.860
H 3.598 1.375 -2.368
H 3.579 1.843 -0.669
H 2.559 -1.429 -1.597
H 2.523 -0.963 0.103
H 1.078 -1.625 -0.662

Bonds of each atom but hydrogen, with their lengths:
C1: C2 1.330, H13 1.081, H14 1.080
C2: C1 1.330, C3 1.489, H15 1.081
C3: C2 1.489, Cl4 1.841, O5 1.368, H16 1.092
Cl4: C3 1.841
O5: C3 1.368, C6 1.432
C6: O5 1.432, C7 1.497, H17 1.092, H18 1.088
C7: C6 1.497, C8 1.339, H19 1.088
C8: C7 1.339, Si9 1.878, H20 1.089
Si9: C8 1.878, C10 1.870, C11 1.867, C12 1.867
C10: Si9 1.870, H21 1.090, H22 1.090, H23 1.092
C11: Si9 1.867, H24 1.091, H25 1.091, H26 1.091
C12: Si9 1.867, H27 1.092, H28 1.090, H29 1.091

Double bonds: C1=C2, C7=C8

SMILES: C=C[C@@H](Cl)OC/C=C\[Si](C)(C)C


25
C9H12N2O2
C -0.264 -1.040 -3.568
C -0.545 -0.217 -2.735
C -0.908 0.745 -1.697
C -1.302 0.031 -0.411
C -1.938 0.931 0.634
O -2.630 1.901 0.460
N -1.603 0.396 1.869
C -0.646 -0.605 1.812
O -0.205 -1.196 2.766
C -0.192 -0.713 0.349
N 1.131 -0.141 0.155
C 2.189 -1.073 0.522
C 1.332 1.141 0.817
H -0.012 -1.753 -4.314
H -0.069 1.415 -1.521
H -1.752 1.350 -2.028
H -2.079 -0.699 -0.653
H -1.963 0.760 2.738
H -0.143 -1.759 0.061
H 2.200 -1.305 1.592
H 2.064 -1.998 -0.039
H 3.147 -0.633 0.248
H 1.349 1.061 1.913
H 0.554 1.850 0.538
H 2.287 1.550 0.493

Bonds of each atom but hydrogen, with their lengths:
C1: C2 1.204, H14 1.062
C2: C1 1.204, C3 1.461
C3: C2 1.461, C4 1.523, H15 1.088, H16 1.090
C4: C3 1.523, C5 1.519, C10 1.537, H17 1.093
C5: C4 1.519, O6 1.204, N7 1.387
O6: C5 1.204
N7: C5 1.387, C8 1.386, H18 1.009
C8: N7 1.386, O9 1.206, C10 1.536
O9: C8 1.206
C10: C4 1.537, C8 1.536, N11 1.454, H19 1.086
N11: C10 1.454, C12 1.457, C13 1.457
C12: N11 1.457, H20 1.095, H21 1.089, H22 1.089
C13: N11 1.457, H23 1.099, H24 1.089, H25 1.088

Double bonds: C5=O6, C8=O9
Triple bond: C1#C2

SMILES: C#CC[C@@H]1C(=O)NC(=O)[C@@H]1N(C)C


18
C3H7BF3NO3
N 0.599 -1.937 0.049
C 0.666 -0.648 -0.654
C -0.660 0.073 -0.768
O -1.094 0.325 0.586
C -2.236 1.007 0.705
F -3.267 0.388 0.115
F -2.168 2.228 0.165
F -2.513 1.137 1.990
B 1.797 0.248 0.017
O 1.857 1.570 -0.288
O 2.704 -0.322 0.846
H 0.069 -1.823 0.905
H 0.114 -2.631 -0.502
H 1.001 -0.845 -1.677
H -1.415 -0.538 -1.264
H -0.542 1.022 -1.290
H 2.589 2.011 0.149
H 2.499 -1.263 0.918

Bonds of each atom but hydrogen, with their lengths:
N1: C2 1.470, H12 1.013, H13 1.010
C2: N1 1.470, C3 1.514, B9 1.591, H14 1.094
C3: C2 1.514, O4 1.444, H15 1.091, H16 1.089
O4: C3 1.444, C5 1.335
C5: O4 1.335, F6 1.339, F7 1.337, F8 1.321
F6: C5 1.339
F7: C5 1.337
F8: C5 1.321
B9: C2 1.591, O10 1.358, O11 1.355
O10: B9 1.358, H17 0.960
O11: B9 1.355, H18 0.966

SMILES: N[C@@H](COC(F)(F)F)B(O)O


24
C7H12ClNO3
C -1.621 0.956 -1.065
N -0.386 1.044 -0.304
C 0.585 1.897 -0.963
C -0.639 1.483 1.050
C -1.245 0.377 1.890
O -2.054 0.530 2.751
O -0.863 -0.901 1.530
C 0.420 -1.103 1.076
O 1.367 -0.522 1.521
C 0.452 -2.249 0.106
C 1.815 -2.460 -0.507
Cl 2.169 -1.223 -1.748
H -2.320 0.287 -0.562
H -1.407 0.550 -2.052
H -2.107 1.934 -1.186
H 0.246 2.941 -1.033
H 1.524 1.864 -0.414
H 0.765 1.523 -1.969
H -1.324 2.338 1.117
H 0.304 1.762 1.519
H 0.160 -3.141 0.665
H -0.309 -2.084 -0.655
H 2.598 -2.383 0.240
H 1.870 -3.420 -1.007

Bonds of each atom but hydrogen, with their lengths:
C1: N2 1.453, H13 1.090, H14 1.088, H15 1.099
N2: C1 1.453, C3 1.451, C4 1.446
C3: N2 1.451, H16 1.100, H17 1.088, H18 1.088
C4: N2 1.446, C5 1.515, H19 1.098, H20 1.090
C5: C4 1.515, O6 1.191, O7 1.382
O6: C5 1.191
O7: C5 1.382, C8 1.376
C8: O7 1.376, O9 1.197, C10 1.502
O9: C8 1.197
C10: C8 1.502, C11 1.509, H21 1.092, H22 1.089
C11: C10 1.509, Cl12 1.788, H23 1.085, H24 1.084
Cl12: C11 1.788

Double bonds: C5=O6, C8=O9

SMILES: CN(C)CC(=O)OC(=O)CCCl


22
C5H10BNO5
C 3.113 -1.476 1.842
C 1.793 -0.776 1.925
O 1.582 0.274 2.470
O 0.832 -1.497 1.289
C -0.450 -0.906 1.270
O -0.519 0.087 0.271
C -0.799 -0.337 -1.004
N -1.066 -1.552 -1.229
C -0.746 0.820 -1.950
B -1.720 2.021 -1.584
O -1.957 2.423 -0.309
O -2.311 2.684 -2.613
H 3.015 -2.492 2.219
H 3.852 -0.928 2.413
H 3.418 -1.541 0.800
H -1.145 -1.708 1.057
H -0.641 -0.397 2.208
H -1.258 -1.688 -2.215
H 0.270 1.224 -1.919
H -0.930 0.475 -2.964
H -1.482 1.875 0.324
H -2.847 3.415 -2.298

Bonds of each atom but hydrogen, with their lengths:
C1: C2 1.496, H13 1.088, H14 1.083, H15 1.088
C2: C1 1.496, O3 1.202, O4 1.359
O3: C2 1.202
O4: C2 1.359, C5 1.412
C5: O4 1.412, O6 1.410, H16 1.082, H17 1.084
O6: C5 1.410, C7 1.373
C7: O6 1.373, N8 1.264, C9 1.495
N8: C7 1.264, H18 1.014
C9: C7 1.495, B10 1.589, H19 1.094, H20 1.087
B10: C9 1.589, O11 1.358, O12 1.359
O11: B10 1.358, H21 0.963
O12: B10 1.359, H22 0.960

Double bonds: C2=O3, C7=N8

SMILES: CC(=O)OCOC(=N)CB(O)O